Enthalpies of homolysis of CC(C)(C)C(CN)CCO (computed, gas phase, 298.15 K, ±2 kJ/mol)

bond	radicals formed	enthalpy of homolysis (kJ/mol)
C-C	[CH3] + C[C](C)C(CN)CCO	359.8
C-C	C[C](C)C + NC[CH]CCO	336.9
C-C	CC(C)(C)[CH]CCO + [CH2]N	336.2
C-N	[CH2]C(CCO)C(C)(C)C + [NH2]	362.6
C-C	CC(C)(C)[CH]CN + [CH2]CO	371.9
C-C	[CH2]C(CN)C(C)(C)C + [CH2]O	366.6
C-O	[CH2]CC(CN)C(C)(C)C + [OH]	406.5
C-H	[CH2]C(C)(C)C(CN)CCO + [H]	423.3
C-H	CC(C)(C)[C](CN)CCO + [H]	398.6
C-H	CC(C)(C)C([CH]N)CCO + [H]	383.3
N-H	CC(C)(C)C(C[NH])CCO + [H]	423.8
C-H	CC(C)(C)C([CH]CO)CN + [H]	405.4
C-H	CC(C)(C)C(CN)C[CH]O + [H]	390.7
O-H	CC(C)(C)C(CN)CC[O] + [H]	449.3